Enthalpies of homolysis, calculated (isolated molecules, 298.15 K, from a machine-learned potential, ±2 kJ/mol)

**COc1cscc1C**

bond: radicals formed, enthalpy of homolysis (kJ/mol)
- C-O: [CH3] (methyl radical) + Cc1cscc1[O], 251
- C-H: [CH2]c1cscc1OC + [H] (hydrogen atom), 377
- C-H: [CH2]Oc1cscc1C + [H] (hydrogen atom), 410
- C-O: C[O] (methoxy radical) + Cc1[c]csc1, 432
- C-C: COc1[c]csc1 + [CH3] (methyl radical), 452
- C-H: COc1cs[c]c1C + [H] (hydrogen atom), 492
- C-H: COc1[c]scc1C + [H] (hydrogen atom), 495

**OCCC1=CC(C2CO2)C1**

- C-C: [CH2]O + [CH2]C1=CC(C2CO2)C1, 313
- C-H: OC[CH]C1=CC(C2CO2)C1 + [H] (hydrogen atom), 372
- C-C: OCCC1=C[CH]C1 + [CH]1CO1, 376
- C-H: OCCC1=C[C](C2CO2)C1 + [H] (hydrogen atom), 379
- C-H: OCCC1=CC(C2CO2)[CH]1 + [H] (hydrogen atom), 386
- C-H: O[CH]CC1=CC(C2CO2)C1 + [H] (hydrogen atom), 404
- C-O: [OH] (hydroxyl radical) + [CH2]CC1=CC(C2CO2)C1, 407
- C-H: OCCC1=CC([C]2CO2)C1 + [H] (hydrogen atom), 431
- C-H: OCCC1=CC(C2[CH]O2)C1 + [H] (hydrogen atom), 437
- C-C: [CH2]CO + [C]1=CC(C2CO2)C1, 447
- O-H: [O]CCC1=CC(C2CO2)C1 + [H] (hydrogen atom), 451
- C-H: OCCC1=[C]C(C2CO2)C1 + [H] (hydrogen atom), 468

**Cc1ncccc1C(C)C**

- C-C: C[CH]c1cccnc1C + [CH3] (methyl radical), 316
- C-H: C[C](C)c1cccnc1C + [H] (hydrogen atom), 377
- C-H: [CH2]c1ncccc1C(C)C + [H] (hydrogen atom), 383
- C-C: [CH3] (methyl radical) + CC(C)c1[c]nccc1, 408
- C-C: Cc1[c]cccn1 + C[CH]C (isopropyl radical), 417
- C-H: [CH2]C(C)c1cccnc1C + [H] (hydrogen atom), 423
- C-H: Cc1n[c]ccc1C(C)C + [H] (hydrogen atom), 448
- C-H: Cc1ncc[c]c1C(C)C + [H] (hydrogen atom), 464
- C-H: Cc1nc[c]cc1C(C)C + [H] (hydrogen atom), 473

**C#CC1CCC(CCO)C1**

- C-H: C#C[C]1CCC(CCO)C1 + [H] (hydrogen atom), 352
- C-C: C#CC1C[CH]CC1 + [CH2]CO, 359
- C-C: C#CC1CCC([CH2])C1 + [CH2]O, 361
- C-O: C#CC1CCC(C[CH2])C1 + [OH] (hydroxyl radical), 394
- C-H: C#CC1CC[C](CCO)C1 + [H] (hydrogen atom), 395
- C-H: C#CC1CCC(C[CH]O)C1 + [H] (hydrogen atom), 398
- C-H: C#CC1C[CH]C(CCO)C1 + [H] (hydrogen atom), 405
- C-H: C#CC1[CH]CC(CCO)C1 + [H] (hydrogen atom), 410
- C-H: C#CC1[CH]C(CCO)CC1 + [H] (hydrogen atom), 410
- C-H: C#CC1CCC([CH]CO)C1 + [H] (hydrogen atom), 415
- O-H: C#CC1CCC(CC[O])C1 + [H] (hydrogen atom), 439
- C-C: [C]#C + OCCC1C[CH]CC1, 508
- C-H: [C]#CC1CCC(CCO)C1 + [H] (hydrogen atom), 556

**CN(C)CNS(=O)(=O)c1cccc(C(=O)O)c1**

- N-S: CN(C)C[NH] + O=C(O)c1cccc([S](=O)=O)c1, 314
- C-N: C[N]C + [CH2]NS(=O)(=O)c1cccc(C(=O)O)c1, 325
- C-N: [CH3] (methyl radical) + C[N]CNS(=O)(=O)c1cccc(C(=O)O)c1, 337
- C-N: [CH2]N(C)C + [NH]S(=O)(=O)c1cccc(C(=O)O)c1, 353
- C-S: CN(C)CN[S](=O)=O + O=C(O)c1c[c]ccc1, 353
- C-H: CN(C)[CH]NS(=O)(=O)c1cccc(C(=O)O)c1 + [H] (hydrogen atom), 382
- C-H: [CH2]N(C)CNS(=O)(=O)c1cccc(C(=O)O)c1 + [H] (hydrogen atom), 392
- N-H: CN(C)C[N]S(=O)(=O)c1cccc(C(=O)O)c1 + [H] (hydrogen atom), 432
- C-C: CN(C)CNS(=O)(=O)c1c[c]ccc1 + O=[C]O, 445
- C-O: CN(C)CNS(=O)(=O)c1cccc([C]=O)c1 + [OH] (hydroxyl radical), 458
- O-H: CN(C)CNS(=O)(=O)c1cccc(C([O])=O)c1 + [H] (hydrogen atom), 461
- C-H: CN(C)CNS(=O)(=O)c1c[c]cc(C(=O)O)c1 + [H] (hydrogen atom), 475
- C-H: CN(C)CNS(=O)(=O)c1[c]ccc(C(=O)O)c1 + [H] (hydrogen atom), 478
- C-H: CN(C)CNS(=O)(=O)c1cc[c]c(C(=O)O)c1 + [H] (hydrogen atom), 479
- C-H: CN(C)CNS(=O)(=O)c1[c]c(C(=O)O)ccc1 + [H] (hydrogen atom), 481

**CC(=S)OCF**

- C-O: CC([O])=S + [CH2]F, 283
- C-O: C[C]=S + [O]CF, 371
- C-H: [CH2]C(=S)OCF + [H] (hydrogen atom), 377
- C-C: [CH3] (methyl radical) + FCO[C]=S, 382
- C-H: CC(=S)O[CH]F + [H] (hydrogen atom), 421
- C-F: [CH2]OC(C)=S + [F] (fluorine atom), 475